**Tautomeric equilibria, computed (isolated molecules, 298.15 K, machine-learned potential, ±2 kJ/mol)**

tautomer A,tautomer B,ΔH (A to B) (kJ/mol),ΔG (A to B) (kJ/mol),B at equilibrium (%)
Nc1cnc([N+](=O)[O-])cn1,N=C1C=NC(=[N+]([O-])O)C=N1,98.7,100.8,<1
Nc1cnc([N+](=O)[O-])cn1,N=C1C=NC([N+](=O)[O-])C=N1,120.2,119.4,<1
Nc1cnc([N+](=O)[O-])cn1,N=c1cnc([N+](=O)[O-])c[nH]1,58.1,58.7,<1
O=C(O)c1cnc(S)cn1,O=C(O)c1c[nH]c(=S)cn1,6.0,7.7,4
O=C(O)c1cnc(S)cn1,O=C(O)C1C=NC(=S)C=N1,117.2,117.4,<1
O=C(O)c1cnc(S)cn1,OC(O)=C1C=NC(=S)C=N1,114.7,115.7,<1
O=Cc1cnc(C2CC2)cn1,O=CC1=CNC(=C2CC2)C=N1,120.2,117.6,<1
O=Cc1cnc(C2CC2)cn1,OC=c1cnc(=C2CC2)cn1,127.1,127.0,<1
O=Cc1cnc(C2CC2)cn1,O=CC1C=NC(=C2CC2)C=N1,165.2,162.0,<1
O=Cc1cnc(Cc2ccccc2)cn1,O=CC1C=NC(=Cc2ccccc2)C=N1,99.5,98.1,<1
O=Cc1cnc(Cc2ccccc2)cn1,O=CC1=CNC(=Cc2ccccc2)C=N1,51.7,52.0,<1
O=Cc1cnc(Cc2ccccc2)cn1,OC=c1cnc(=Cc2ccccc2)cn1,57.9,60.3,<1